Tautomeric equilibria, computed (gas phase, 298.15 K, ±0.4 kcal/mol):

| tautomer A | tautomer B | ΔH (A to B) (kcal/mol) | ΔG (A to B) (kcal/mol) | B at equilibrium (%) |
| --- | --- | --- | --- | --- |
| CC(=O)OCN(C)N=O | C=C(O)OCN(C)N=O | 27.2 | 27.9 | <1 |
| CP(C)CC(C=O)=NO | CP(C)CC(=CO)N=O | 16.8 | 16.4 | <1 |
| CP(C)CC(C=O)=NO | CP(C)CC(C=O)N=O | 23.3 | 22.0 | <1 |
| CC(C)(C)CC(=O)NO | CC(C)(C)CC(O)=NO | 2.0 | 1.9 | 4 |
| CC(C)(C)CC(=O)NO | CC(C)(C)C=C(O)NO | 24.2 | 23.9 | <1 |
| CC(C)(C)CC(=O)NO | CC(C)(C)CC(O)N=O | 25.9 | 25.8 | <1 |
| CC(=O)ON1C=CCC1 | C=C(O)ON1C=CCC1 | 23.0 | 23.7 | <1 |
| NCc1ncccc1O | NCC1=NC=CCC1=O | 25.0 | 23.0 | <1 |
| CSC(N)C(=O)OCF | CSC(N)=C(O)OCF | 20.3 | 19.9 | <1 |
| CSC(N)C(=O)OCF | CSC(=N)C(O)OCF | 13.5 | 13.7 | <1 |
| C#Cc1ccc(S)o1 | C#CC1=CCC(=S)O1 | 5.8 | 6.2 | <1 |
| O=C(O)CC=NCCl | O=C(O)C=CNCCl | -5.9 | -5.1 | >99 |
| O=C(O)CC=NCCl | OC(O)=CC=NCCl | 5.4 | 6.6 | <1 |